Isomers, computed (isolated molecules, 298.15 K, ±0.2 kcal/mol):

**C10H12FNS**

isomer                  enthalpy above the lowest of these (kcal/mol)
C/N=C(/CSC)c1ccc(F)cc1  0.0
C/N=C(\CSC)c1ccc(F)cc1  0.2

**C4H5N3O3**

isomer           enthalpy above the lowest of these (kcal/mol)
O/N=C\COc1ncon1  0.0
O/N=C/COc1ncon1  0.4

**C12H23NO3**

isomer                                          enthalpy above the lowest of these (kcal/mol)
CO[C@@H]1[C@@H](O)[C@@H](CC2CCC2)[C@@H](O)CN1C  0.0
CO[C@@H]1[C@@H](O)[C@@H](CC2CCC2)[C@H](O)CN1C   1.0
CO[C@@H]1[C@@H](O)[C@H](CC2CCC2)[C@@H](O)CN1C   1.3
CO[C@@H]1[C@H](O)[C@@H](CC2CCC2)[C@@H](O)CN1C   5.1

**C9H11NO2S**

isomer                enthalpy above the lowest of these (kcal/mol)
CSC/C(=N\O)Oc1ccccc1  0.0
CSC/C(=N/O)Oc1ccccc1  0.0

**C5H11BN2O3**

isomer                 enthalpy above the lowest of these (kcal/mol)
CN(/C=C/B(O)O)CC(N)=O  0.0
CN(/C=C\B(O)O)CC(N)=O  4.4

**C4H8OS**

isomer     enthalpy above the lowest of these (kcal/mol)
CCO/C=C\S  0.0
CCO/C=C/S  0.1